Conformers, computed (isolated molecules, atoms numbered as in the SMILES, hydrogens last, machine-learned potential, ±0.4 kJ/mol):

CC(=O)O[C@@H](F)CP(C)C:

conformer: shape | ΔE (kJ/mol)
- 1: C1-C2-O4-C5 -177°; C2-O4-C5-F6 82°; O4-C5-C7-P8 64°; C5-C7-P8-C9 167° | 0.0
- 2: C1-C2-O4-C5 -180°; C2-O4-C5-F6 131°; O4-C5-C7-P8 61°; C5-C7-P8-C9 72° | 1.7
- 3: C1-C2-O4-C5 -178°; C2-O4-C5-F6 89°; O4-C5-C7-P8 67°; C5-C7-P8-C9 177° | 2.2
- 4: C1-C2-O4-C5 -176°; C2-O4-C5-F6 90°; O4-C5-C7-P8 81°; C5-C7-P8-C9 -40° | 4.6
- 5: C1-C2-O4-C5 -176°; C2-O4-C5-F6 81°; O4-C5-C7-P8 -60°; C5-C7-P8-C9 176° | 5.0

OB(O)[C@@H]1NCS[C@H]2CCOC[C@@H]21:

- 1: H14-O1-B2-O3 1°; O1-B2-O3-H15 175°; O1-B2-C4-N5 -155°; hydrogen bond O3-H···N5 2.15 Å | 0.0
- 2: H14-O1-B2-O3 -178°; O1-B2-O3-H15 0°; O1-B2-C4-N5 -115° | 16.3
- 3: H14-O1-B2-O3 2°; O1-B2-O3-H15 4°; O1-B2-C4-N5 40° | 22.0
- 4: H14-O1-B2-O3 -178°; O1-B2-O3-H15 1°; O1-B2-C4-N5 -152° | 29.7

OB(O)[C@@H]1NCS[C@H]2CCOC[C@H]21:

- 1: H14-O1-B2-O3 -2°; O1-B2-O3-H15 -180°; O1-B2-C4-N5 158°; B2 on C4 axial; C9 on C8 equatorial; C12 on C13 axial; S7 on C8 axial; C4 on C13 equatorial; hydrogen bond O3-H···N5 2.23 Å | 0.0
- 2: H14-O1-B2-O3 1°; O1-B2-O3-H15 -1°; O1-B2-C4-N5 -7°; B2 on C4 axial; C9 on C8 equatorial; C12 on C13 axial; S7 on C8 axial; C4 on C13 equatorial | 30.5
- 3: H14-O1-B2-O3 0°; O1-B2-O3-H15 -2°; O1-B2-C4-N5 -28°; B2 on C4 axial; C9 on C8 equatorial; C12 on C13 axial; S7 on C8 axial; C4 on C13 equatorial | 38.1

C=C(CO/C=C\S(C)(=O)=O)C(F)F:

- 1: C1-C2-C3-O4 12°; C2-C3-O4-C5 79°; C3-O4-C5-C6 -159°; C5-C6-S7-C8 -65°; C1-C2-C11-F12 125° | 0.0
- 2: C1-C2-C3-O4 120°; C2-C3-O4-C5 -75°; C3-O4-C5-C6 153°; C5-C6-S7-C8 66°; C1-C2-C11-F12 7° | 2.3
- 3: C1-C2-C3-O4 -127°; C2-C3-O4-C5 -106°; C3-O4-C5-C6 156°; C5-C6-S7-C8 66°; C1-C2-C11-F12 -13° | 5.5
- 4: C1-C2-C3-O4 -6°; C2-C3-O4-C5 -82°; C3-O4-C5-C6 161°; C5-C6-S7-C8 64°; C1-C2-C11-F12 8° | 7.6
- 5: C1-C2-C3-O4 136°; C2-C3-O4-C5 -172°; C3-O4-C5-C6 -165°; C5-C6-S7-C8 68°; C1-C2-C11-F12 128° | 12.1

C#C[C@@H]1C[C@@H](Cl)N[C@](B(O)O)(C(C)C)S1:

- 1: N7-C8-B9-O10 -53°; C8-B9-O10-H22 -180°; C8-B9-O11-H23 -1°; N7-C8-C12-C13 -58°; C2 on C3 equatorial; Cl6 on C5 axial; B9 on C8 axial; C12 on C8 equatorial | 0.0
- 2: N7-C8-B9-O10 -68°; C8-B9-O10-H22 177°; C8-B9-O11-H23 2°; N7-C8-C12-C13 -178° | 19.8
- 3: N7-C8-B9-O10 25°; C8-B9-O10-H22 177°; C8-B9-O11-H23 -172°; N7-C8-C12-C13 -57°; hydrogen bond N7-H···O10 2.23 Å | 37.6

C#C[C@@H]1C[C@H](Cl)N[C@@](B(O)O)(C(C)C)S1:

- 1: N7-C8-B9-O10 58°; C8-B9-O10-H22 -179°; C8-B9-O11-H23 10°; N7-C8-C12-C13 58°; C2 on C3 axial; Cl6 on C5 axial; B9 on C8 axial; C12 on C8 equatorial | 0.0
- 2: N7-C8-B9-O10 26°; C8-B9-O10-H22 0°; C8-B9-O11-H23 2°; N7-C8-C12-C13 -173°; C2 on C3 equatorial; Cl6 on C5 equatorial; B9 on C8 equatorial; C12 on C8 axial; hydrogen bond O10-H···N7 2.24 Å | 6.0
- 3: N7-C8-B9-O10 -130°; C8-B9-O10-H22 15°; C8-B9-O11-H23 -177°; N7-C8-C12-C13 -172° | 10.8
- 4: N7-C8-B9-O10 169°; C8-B9-O10-H22 175°; C8-B9-O11-H23 -176°; N7-C8-C12-C13 -59°; C2 on C3 equatorial; Cl6 on C5 equatorial; B9 on C8 axial; C12 on C8 axial; hydrogen bond N7-H···O11 2.14 Å | 27.0
- 5: N7-C8-B9-O10 75°; C8-B9-O10-H22 -172°; C8-B9-O11-H23 175°; N7-C8-C12-C13 53° | 31.5